Bonds broken and formed (calculated, isolated molecules, 298.15 K, bond dissociation enthalpies in kcal/mol, machine-learned potential, ±0.5 kcal/mol)

CC(CS)C(C)(C)C + CCl → CC(C)(C)C(C)(C)CS + Cl; broken C-H in CC(CS)C(C)(C)C 94.9, C-Cl in CCl 83.6; formed C-C in CC(C)(C)C(C)(C)CS 82.2, H-Cl in Cl 103.0; ΔH 178.5 - 185.2 = -6.7 kcal/mol

CC(CS)OS(C)(=O)=O + S → SCS + CCOS(C)(=O)=O; broken C-C in CC(CS)OS(C)(=O)=O 84.0, S-H in S 90.9; formed C-S in SCS 67.4, C-H in CCOS(C)(=O)=O 98.1; ΔH 174.9 - 165.5 = 9.4 kcal/mol

CC(C[N+](=O)[O-])C1CC1 + OO → O=[N+]([O-])CO + CC(O)C1CC1; broken C-C in CC(C[N+](=O)[O-])C1CC1 88.8, O-O in OO 50.1; formed C-O in O=[N+]([O-])CO 96.5, C-O in CC(O)C1CC1 94.5; ΔH 138.9 - 191.0 = -52.1 kcal/mol